## Calculated effects of one substituent (gas phase, 298.15 K, ±0.02 eV)

### Bond dissociation enthalpy

{"substituent": "ethynyl", "molecule": "C#CCC(C)Cc1ccccc1", "product": "C#C[CH]C(C)Cc1ccccc1 + [H]", "bond_dissociation_enthalpy_ev": 3.914}
{"substituent": "phenyl", "molecule": "CC(Cc1ccccc1)Cc1ccccc1", "product": "CC([CH]c1ccccc1)Cc1ccccc1 + [H]", "bond_dissociation_enthalpy_ev": 3.953}
{"substituent": "acetyl", "molecule": "CC(=O)CC(C)Cc1ccccc1", "product": "CC(=O)[CH]C(C)Cc1ccccc1 + [H]", "bond_dissociation_enthalpy_ev": 3.996}
{"substituent": "methylthio", "molecule": "CSCC(C)Cc1ccccc1", "product": "CS[CH]C(C)Cc1ccccc1 + [H]", "bond_dissociation_enthalpy_ev": 4.024}
{"substituent": "mercapto", "molecule": "CC(CS)Cc1ccccc1", "product": "CC([CH]S)Cc1ccccc1 + [H]", "bond_dissociation_enthalpy_ev": 4.097}
{"substituent": "acetamido", "molecule": "CC(=O)NCC(C)Cc1ccccc1", "product": "CC(=O)N[CH]C(C)Cc1ccccc1 + [H]", "bond_dissociation_enthalpy_ev": 4.140}
{"substituent": "hydroxy", "molecule": "CC(CO)Cc1ccccc1", "product": "CC([CH]O)Cc1ccccc1 + [H]", "bond_dissociation_enthalpy_ev": 4.140}
{"substituent": "methoxy", "molecule": "COCC(C)Cc1ccccc1", "product": "CO[CH]C(C)Cc1ccccc1 + [H]", "bond_dissociation_enthalpy_ev": 4.150}
{"substituent": "tert-butyl", "molecule": "CC(Cc1ccccc1)CC(C)(C)C", "product": "CC([CH]C(C)(C)C)Cc1ccccc1 + [H]", "bond_dissociation_enthalpy_ev": 4.186}
{"substituent": "nitro", "molecule": "CC(Cc1ccccc1)C[N+](=O)[O-]", "product": "CC([CH][N+](=O)[O-])Cc1ccccc1 + [H]", "bond_dissociation_enthalpy_ev": 4.209}
{"substituent": "methyl", "molecule": "CCC(C)Cc1ccccc1", "product": "C[CH]C(C)Cc1ccccc1 + [H]", "bond_dissociation_enthalpy_ev": 4.285}
{"substituent": "bromo", "molecule": "CC(CBr)Cc1ccccc1", "product": "CC([CH]Br)Cc1ccccc1 + [H]", "bond_dissociation_enthalpy_ev": 4.323}

### Deprotonation enthalpy

{"substituent": "carboxy", "molecule": "O=C(O)CS(=O)(=O)NCCl", "product": "O=C(O)CS(=O)(=O)[N-]CCl", "deprotonation_enthalpy_ev": 13.904}
{"substituent": "nitro", "molecule": "O=[N+]([O-])CS(=O)(=O)NCCl", "product": "O=[N+]([O-])CS(=O)(=O)[N-]CCl", "deprotonation_enthalpy_ev": 13.953}
{"substituent": "methylsulfonyl", "molecule": "CS(=O)(=O)CS(=O)(=O)NCCl", "product": "CS(=O)(=O)CS(=O)(=O)[N-]CCl", "deprotonation_enthalpy_ev": 14.084}
{"substituent": "acetamido", "molecule": "CC(=O)NCS(=O)(=O)NCCl", "product": "CC(=O)NCS(=O)(=O)[N-]CCl", "deprotonation_enthalpy_ev": 14.170}
{"substituent": "fluoro", "molecule": "O=S(=O)(CF)NCCl", "product": "O=S(=O)(CF)[N-]CCl", "deprotonation_enthalpy_ev": 14.333}
{"substituent": "acetyl", "molecule": "CC(=O)CS(=O)(=O)NCCl", "product": "CC(=O)CS(=O)(=O)[N-]CCl", "deprotonation_enthalpy_ev": 14.419}
{"substituent": "methoxy", "molecule": "COCS(=O)(=O)NCCl", "product": "COCS(=O)(=O)[N-]CCl", "deprotonation_enthalpy_ev": 14.435}

### Hydrolysis of the C(=O)-N bond with O

{"substituent": "vinyl", "molecule": "C=Cc1cccc(C(=O)NCOC(C)=O)c1", "product": "C=Cc1cccc(C(=O)O)c1 + CC(=O)OCN", "reaction_enthalpy_ev": 0.183}
{"substituent": "chloro", "molecule": "CC(=O)OCNC(=O)c1cccc(Cl)c1", "product": "CC(=O)OCN + O=C(O)c1cccc(Cl)c1", "reaction_enthalpy_ev": 0.186}
{"substituent": "hydroxymethyl", "molecule": "CC(=O)OCNC(=O)c1cccc(CO)c1", "product": "CC(=O)OCN + O=C(O)c1cccc(CO)c1", "reaction_enthalpy_ev": 0.186}
{"substituent": "ethynyl", "molecule": "C#Cc1cccc(C(=O)NCOC(C)=O)c1", "product": "C#Cc1cccc(C(=O)O)c1 + CC(=O)OCN", "reaction_enthalpy_ev": 0.186}
{"substituent": "acetyl", "molecule": "CC(=O)OCNC(=O)c1cccc(C(C)=O)c1", "product": "CC(=O)OCN + CC(=O)c1cccc(C(=O)O)c1", "reaction_enthalpy_ev": 0.187}
{"substituent": "fluoro", "molecule": "CC(=O)OCNC(=O)c1cccc(F)c1", "product": "CC(=O)OCN + O=C(O)c1cccc(F)c1", "reaction_enthalpy_ev": 0.190}
{"substituent": "acetoxy", "molecule": "CC(=O)OCNC(=O)c1cccc(OC(C)=O)c1", "product": "CC(=O)OCN + CC(=O)Oc1cccc(C(=O)O)c1", "reaction_enthalpy_ev": 0.190}
{"substituent": "methoxycarbonyl", "molecule": "COC(=O)c1cccc(C(=O)NCOC(C)=O)c1", "product": "CC(=O)OCN + COC(=O)c1cccc(C(=O)O)c1", "reaction_enthalpy_ev": 0.191}
{"substituent": "methylthio", "molecule": "CSc1cccc(C(=O)NCOC(C)=O)c1", "product": "CC(=O)OCN + CSc1cccc(C(=O)O)c1", "reaction_enthalpy_ev": 0.191}
{"substituent": "carboxy", "molecule": "CC(=O)OCNC(=O)c1cccc(C(=O)O)c1", "product": "CC(=O)OCN + O=C(O)c1cccc(C(=O)O)c1", "reaction_enthalpy_ev": 0.192}
{"substituent": "methylsulfonyl", "molecule": "CC(=O)OCNC(=O)c1cccc(S(C)(=O)=O)c1", "product": "CC(=O)OCN + CS(=O)(=O)c1cccc(C(=O)O)c1", "reaction_enthalpy_ev": 0.195}
{"substituent": "nitro", "molecule": "CC(=O)OCNC(=O)c1cccc([N+](=O)[O-])c1", "product": "CC(=O)OCN + O=C(O)c1cccc([N+](=O)[O-])c1", "reaction_enthalpy_ev": 0.197}